Relaxed molecules, computed positions (Å). Atoms in the order of the SMILES, hydrogens last

22
C8H12O2
C 0.742 3.551 -0.546
C -0.399 2.920 -0.812
C -0.944 1.792 0.017
C -0.913 0.502 -0.777
O -1.903 0.013 -1.271
C 0.444 -0.175 -0.897
C 0.617 -1.046 0.339
O 1.090 -0.591 1.357
C 0.110 -2.459 0.223
C 0.121 -3.214 1.538
H 1.099 4.353 -1.177
H 1.343 3.287 0.314
H -0.983 3.203 -1.680
H -1.980 1.980 0.296
H -0.335 1.665 0.914
H 0.447 -0.777 -1.802
H 1.238 0.569 -0.913
H 0.728 -2.958 -0.530
H -0.891 -2.408 -0.215
H -0.516 -2.722 2.270
H -0.238 -4.232 1.396
H 1.125 -3.253 1.954

Bonds of each atom but hydrogen, with their lengths:
C1: C2 1.331, H11 1.081, H12 1.082
C2: C1 1.331, C3 1.502, H13 1.084
C3: C2 1.502, C4 1.515, H14 1.089, H15 1.092
C4: C3 1.515, O5 1.210, C6 1.521
O5: C4 1.210
C6: C4 1.521, C7 1.522, H16 1.087, H17 1.088
C7: C6 1.522, O8 1.211, C9 1.506
O8: C7 1.211
C9: C7 1.506, C10 1.516, H18 1.095, H19 1.094
C10: C9 1.516, H20 1.088, H21 1.089, H22 1.087

Double bonds: C1=C2, C4=O5, C7=O8

SMILES: C=CCC(=O)CC(=O)CC


17
C4H7F3O2S
C 2.558 -0.804 0.484
S 0.841 -1.190 0.550
O 0.444 -1.275 1.922
O 0.558 -2.258 -0.363
C 0.073 0.278 -0.164
F 0.518 1.381 0.535
C -1.426 0.159 -0.062
C -2.107 1.347 -0.692
F -1.783 1.411 -2.013
F -3.449 1.189 -0.612
H 3.067 -1.667 0.906
H 2.852 -0.660 -0.553
H 2.744 0.081 1.084
H 0.419 0.360 -1.195
H -1.712 0.093 0.987
H -1.756 -0.743 -0.577
H -1.845 2.301 -0.239

Bonds of each atom but hydrogen, with their lengths:
C1: S2 1.761, H11 1.087, H12 1.087, H13 1.085
S2: C1 1.761, O3 1.431, O4 1.433, C5 1.804
O3: S2 1.431
O4: S2 1.433
C5: S2 1.804, F6 1.380, C7 1.507, H14 1.091
F6: C5 1.380
C7: C5 1.507, C8 1.507, H15 1.089, H16 1.090
C8: C7 1.507, F9 1.362, F10 1.354, H17 1.088
F9: C8 1.362
F10: C8 1.354

Double bonds: S2=O3, S2=O4

SMILES: CS(=O)(=O)[C@H](F)CC(F)F